## Computed proton affinities of COC(C)CCC(=O)O (isolated molecules, 298.15 K, ±0.5 kcal/mol)

{"ion_formed": "C[OH+]C(C)CCC(=O)O", "atom": "O", "proton_affinity_kcal_per_mol": 216.1}